**Computed conformers (gas phase, atoms numbered as in the SMILES, hydrogens last, ±0.004 eV)**

CN(C)/C=C\C=N\CF

| conformer | shape | ΔE (eV) |
| --- | --- | --- |
| 1 | C1-N2-C4-C5 156°; C4-C5-C6-N7 178°; C6-N7-C8-F9 0° | 0.000 |
| 2 | C1-N2-C4-C5 158°; C4-C5-C6-N7 178°; C6-N7-C8-F9 123° | 0.126 |

CN(C)/C=C/C=N/CO

| conformer | shape | ΔE (eV) |
| --- | --- | --- |
| 1 | C1-N2-C4-C5 8°; C4-C5-C6-N7 180°; C6-N7-C8-O9 123°; N7-C8-O9-H21 41° | 0.000 |
| 2 | C1-N2-C4-C5 154°; C4-C5-C6-N7 -180°; C6-N7-C8-O9 -124°; N7-C8-O9-H21 -42° | 0.000 |
| 3 | C1-N2-C4-C5 152°; C4-C5-C6-N7 -179°; C6-N7-C8-O9 0°; N7-C8-O9-H21 -176° | 0.050 |

CN(C)/C=C\C=N/CO

| conformer | shape | ΔE (eV) |
| --- | --- | --- |
| 1 | C1-N2-C4-C5 161°; C4-C5-C6-N7 175°; C6-N7-C8-O9 -173°; N7-C8-O9-H21 -13° | 0.000 |
| 2 | C1-N2-C4-C5 0°; C4-C5-C6-N7 169°; C6-N7-C8-O9 75°; N7-C8-O9-H21 53° | 0.076 |

CN(C)/C=C/C=N\OC(F)(F)F

| conformer | shape | ΔE (eV) |
| --- | --- | --- |
| 1 | C1-N2-C4-C5 160°; C4-C5-C6-N7 180°; C6-N7-O8-C9 -180°; N7-O8-C9-F10 61° | 0.000 |
| 2 | C1-N2-C4-C5 -163°; C4-C5-C6-N7 0°; C6-N7-O8-C9 -179°; N7-O8-C9-F10 -180° | 0.109 |
| 3 | C1-N2-C4-C5 163°; C4-C5-C6-N7 -1°; C6-N7-O8-C9 -176°; N7-O8-C9-F10 -180° | 0.110 |

CN(C)/C=C\C=N\OC(F)(F)F

| conformer | shape | ΔE (eV) |
| --- | --- | --- |
| 1 | C1-N2-C4-C5 -3°; C4-C5-C6-N7 -178°; C6-N7-O8-C9 -180°; N7-O8-C9-F10 -179° | 0.000 |
| 2 | C1-N2-C4-C5 167°; C4-C5-C6-N7 -21°; C6-N7-O8-C9 -177°; N7-O8-C9-F10 179° | 0.063 |

CN(C)/C=C/C=N\S

| conformer | shape | ΔE (eV) |
| --- | --- | --- |
| 1 | C1-N2-C4-C5 -157°; C4-C5-C6-N7 -180°; C6-N7-S8-H18 -179° | 0.000 |
| 2 | C1-N2-C4-C5 -158°; C4-C5-C6-N7 -5°; C6-N7-S8-H18 -179° | 0.144 |